Geometry and vibrations (calculated, gas phase, Å, at the energy minimum):

FC(F)(F)/C=C/[C@H]1C[C@@H]1C(F)(F)F, C7H6F6

Harmonic vibrations (cm^-1): 25, 48, 70, 94, 103, 164, 199, 252, 303, 370, 404, 422, 448, 516, 543, 566, 587, 590, 654, 699, 800, 835, 868, 886, 936, 960, 996, 1022, 1084, 1092, 1113, 1147, 1174, 1179, 1189, 1200, 1237, 1298, 1307, 1336, 1354, 1375, 1463, 1523, 1738, 3164, 3171, 3180, 3198, 3203, 3257
Zero-point energy: 331.0 kJ/mol
Entropy at 298.15 K (vibrations below 60 cm^-1 counted as 60): 462.1 J/(mol K)
Rotational constants (GHz): 2.075, 0.271, 0.267

19
FC(F)(F)/C=C/[C@H]1C[C@@H]1C(F)(F)F
F 2.215 1.703 -2.728
C 1.263 0.015 -1.425
F -1.861 0.826 3.308
H 2.099 -0.097 -0.749
H -0.779 -0.142 -1.804
H 1.409 0.002 1.371
F 2.513 -0.329 -3.367
C -1.953 0.129 2.169
H -0.630 1.383 1.019
C 0.010 -0.256 -1.072
H -1.032 -1.580 0.293
F 0.584 0.601 -3.605
C 1.632 0.496 -2.786
C -0.402 -0.700 0.277
H 0.425 -1.259 2.247
F -2.103 -1.160 2.504
C -0.766 0.348 1.297
F -3.084 0.514 1.565
C 0.459 -0.496 1.486

FC(F)(F)/C=C/[C@H]1C[C@H]1[C@@H]1CO1, C8H9F3O

Harmonic vibrations (cm^-1): 27, 59, 83, 114, 136, 212, 231, 283, 316, 334, 428, 450, 502, 569, 582, 666, 676, 709, 838, 843, 848, 872, 897, 911, 960, 1013, 1021, 1070, 1074, 1094, 1122, 1138, 1150, 1167, 1172, 1184, 1205, 1252, 1290, 1298, 1320, 1336, 1399, 1434, 1459, 1504, 1535, 1729, 3117, 3122, 3148, 3157, 3166, 3190, 3204, 3215, 3245
Zero-point energy: 419.1 kJ/mol
Entropy at 298.15 K (vibrations below 60 cm^-1 counted as 60): 442.2 J/(mol K)
Rotational constants (GHz): 1.746, 0.482, 0.427

21
FC(F)(F)/C=C/[C@H]1C[C@H]1[C@@H]1CO1
F -2.428 -2.194 -0.013
H 2.205 1.755 -0.186
O 0.069 0.519 2.183
H -0.778 2.318 0.351
H 1.830 1.668 2.260
C 0.330 0.859 -0.879
C 0.067 2.240 -0.319
F -1.177 -3.530 -1.151
H 0.776 0.826 -1.864
H -0.291 -1.332 -2.387
H 0.241 3.092 -0.958
F -2.728 -2.413 -2.136
C 1.280 1.000 1.604
C 1.161 -0.397 2.017
C 1.234 1.452 0.185
H -1.175 -0.183 0.323
C -0.622 -0.227 -0.606
H 1.617 -0.726 2.941
C -1.791 -2.334 -1.177
C -0.823 -1.239 -1.449
H 1.003 -1.155 1.260

FC(F)(F)/C=C/[C@H]1C[C@@H]1[C@H]1CO1, C8H9F3O

Harmonic vibrations (cm^-1): 23, 66, 72, 96, 129, 163, 200, 262, 321, 396, 438, 452, 526, 565, 575, 589, 697, 748, 827, 852, 869, 879, 895, 940, 948, 994, 1022, 1076, 1079, 1106, 1116, 1126, 1144, 1166, 1171, 1175, 1181, 1230, 1287, 1305, 1338, 1350, 1355, 1415, 1458, 1511, 1531, 1734, 3113, 3130, 3152, 3163, 3167, 3173, 3205, 3210, 3245
Zero-point energy: 418.4 kJ/mol
Entropy at 298.15 K (vibrations below 60 cm^-1 counted as 60): 447.7 J/(mol K)
Rotational constants (GHz): 2.595, 0.342, 0.332

21
FC(F)(F)/C=C/[C@H]1C[C@@H]1[C@H]1CO1
C 1.327 -1.385 3.013
C -0.513 1.036 -0.594
H -2.470 0.010 -0.676
H 1.601 -1.146 0.367
H -1.900 0.391 1.016
C -0.618 1.541 -1.990
H 1.049 0.363 -2.800
C -1.642 0.229 -0.019
C 0.321 -0.973 1.996
C -0.341 -0.443 -0.346
H 0.002 1.695 0.093
H 0.479 1.723 -3.901
F 0.897 -2.439 3.722
H -0.656 -0.752 2.400
C 0.602 -0.888 0.698
F 1.558 -0.401 3.897
H -0.349 -1.042 -1.248
F 2.506 -1.719 2.481
C 0.283 1.088 -3.047
O -1.058 0.593 -2.962
H -1.076 2.519 -2.100

FC(F)(F)/C=C/[C@H]1C[C@@H]1[C@@H]1CO1, C8H9F3O

Harmonic vibrations (cm^-1): 26, 56, 73, 94, 120, 188, 198, 266, 306, 387, 424, 461, 535, 565, 575, 592, 700, 754, 826, 852, 869, 874, 904, 932, 953, 996, 1019, 1072, 1087, 1100, 1110, 1124, 1149, 1167, 1171, 1174, 1180, 1232, 1286, 1306, 1337, 1351, 1356, 1426, 1451, 1507, 1530, 1733, 3115, 3132, 3152, 3163, 3167, 3175, 3203, 3213, 3245
Zero-point energy: 418.5 kJ/mol
Entropy at 298.15 K (vibrations below 60 cm^-1 counted as 60): 448.1 J/(mol K)
Rotational constants (GHz): 3.050, 0.318, 0.316

21
FC(F)(F)/C=C/[C@H]1C[C@@H]1[C@@H]1CO1
C -1.993 -1.107 -0.414
C 0.117 0.180 -0.728
H 0.695 -0.427 1.314
C 2.323 0.764 0.486
F -3.976 -2.070 -1.191
C -2.814 -2.338 -0.576
H -0.349 -1.820 -1.469
C 2.761 2.028 1.074
H 0.663 0.486 -1.611
H 3.060 -0.025 0.374
C 0.904 0.319 0.558
C -0.198 1.282 0.241
F -3.129 -2.872 0.615
H 2.026 2.649 1.571
C -0.762 -0.991 -0.907
F -2.201 -3.289 -1.285
H 0.094 2.276 -0.063
O 2.574 1.900 -0.340
H -2.481 -0.316 0.137
H -1.102 1.218 0.827
H 3.789 2.152 1.386

FC(F)(F)/C=C/[C@H]1C[C@H]1Oc1ccccc1, C12H11F3O

Harmonic vibrations (cm^-1): 20, 28, 41, 84, 92, 131, 162, 203, 260, 302, 322, 362, 378, 419, 431, 465, 513, 549, 575, 596, 620, 665, 679, 703, 765, 779, 817, 833, 847, 851, 888, 904, 914, 978, 998, 1000, 1014, 1022, 1047, 1054, 1064, 1102, 1132, 1137, 1169, 1171, 1181, 1189, 1210, 1235, 1281, 1289, 1319, 1328, 1336, 1357, 1394, 1426, 1492, 1495, 1531, 1640, 1652, 1733, 3146, 3154, 3168, 3185, 3186, 3192, 3195, 3205, 3212, 3220, 3252
Zero-point energy: 540.1 kJ/mol
Entropy at 298.15 K (vibrations below 60 cm^-1 counted as 60): 498.0 J/(mol K)
Rotational constants (GHz): 0.693, 0.330, 0.258

27
FC(F)(F)/C=C/[C@H]1C[C@H]1Oc1ccccc1
H 1.188 2.101 -1.429
H 2.705 -1.093 1.686
C 1.916 -1.555 1.109
H 3.004 0.756 -2.567
H -3.966 1.572 1.770
H -4.475 0.460 -0.389
H 0.173 1.766 0.683
C -1.870 1.740 1.347
O -0.210 0.578 -1.732
H 0.682 -1.556 -0.576
C -2.451 0.499 -1.068
C -0.841 1.491 0.438
F 0.828 -2.573 2.913
H -2.652 0.017 -2.013
C 1.088 1.025 -1.500
C -3.461 0.752 -0.154
C 2.151 0.237 -2.161
H 1.826 -0.637 -2.707
C -1.142 0.872 -0.769
H 2.747 0.710 -0.067
C 1.477 -1.050 -0.042
C 2.007 0.176 -0.647
F 0.409 -3.359 0.950
C 1.361 -2.801 1.702
F 2.319 -3.725 1.878
H -1.635 2.219 2.287
C -3.177 1.377 1.059

FC(F)(F)/C=C/[C@H]1C[C@@H]1Oc1ccccc1, C12H11F3O

Harmonic vibrations (cm^-1): 21, 34, 41, 67, 96, 129, 152, 218, 253, 289, 310, 362, 384, 420, 434, 466, 504, 527, 574, 586, 605, 624, 684, 704, 766, 790, 827, 836, 849, 880, 905, 906, 928, 980, 995, 999, 1011, 1016, 1045, 1062, 1086, 1102, 1115, 1138, 1170, 1174, 1190, 1194, 1222, 1233, 1276, 1285, 1313, 1328, 1335, 1357, 1374, 1437, 1492, 1498, 1532, 1638, 1652, 1732, 3137, 3154, 3163, 3181, 3185, 3192, 3197, 3205, 3212, 3219, 3253
Zero-point energy: 539.8 kJ/mol
Entropy at 298.15 K (vibrations below 60 cm^-1 counted as 60): 502.0 J/(mol K)
Rotational constants (GHz): 0.926, 0.235, 0.197

27
FC(F)(F)/C=C/[C@H]1C[C@@H]1Oc1ccccc1
C 1.026 -1.735 -1.099
H -2.244 -1.408 -2.203
C -0.680 3.145 2.253
F 4.144 -2.220 -2.341
C -1.310 -1.118 -0.249
C 3.489 -1.975 -1.197
H -3.427 2.064 0.566
H 2.328 -0.289 -1.936
C 2.215 -1.247 -1.447
C -1.973 3.146 1.734
C -1.582 1.001 0.724
C -0.243 -1.035 -1.315
C -1.519 -1.833 -1.527
H 0.978 -2.704 -0.615
H -1.087 -1.687 0.647
C -0.288 0.985 1.235
H 0.376 0.157 1.041
F 4.320 -1.253 -0.430
C 0.152 2.064 2.001
C -2.427 2.081 0.974
H -0.328 3.976 2.846
O -2.114 -0.002 -0.044
H -0.193 -0.082 -1.824
F 3.307 -3.149 -0.586
H -1.445 -2.909 -1.528
H 1.157 2.048 2.398
H -2.632 3.981 1.925